Tautomeric equilibria (computed, gas phase, 298.15 K, machine-learned potential, ±1.7 kJ/mol)

tautomer A: tautomer B | ΔH (A to B) (kJ/mol) | ΔG (A to B) (kJ/mol)
C=CCOC(=O)NCN: C=CCOC(O)=NCN | 72.8 | 76.0
C=CCOC(=O)NCS: C=CCOC(O)=NCS | 80.5 | 82.6
CCCNC(=O)OC: CCCN=C(O)OC | 80.6 | 83.2
CCCNC(=O)OCC: CCCN=C(O)OCC | 80.4 | 80.7
CCCNC(=O)OCF: CCCN=C(O)OCF | 89.2 | 90.0
CCCNC(=O)OCO: CCCN=C(O)OCO | 87.2 | 88.0